# Proton affinities (calculated, gas phase, 298.15 K, from a machine-learned potential, ±2 kJ/mol)

## CC(C)C1COC(N(C)C)C1

ion formed               atom  proton affinity (kJ/mol)
CC(C)C1COC([NH+](C)C)C1  N     969.5

## CC(=O)Nc1ncc(-c2ccccc2)cn1

ion formed                      atom  proton affinity (kJ/mol)
CC(=O)Nc1ncc(-c2ccccc2)c[nH+]1  N     963.1
CC(=[OH+])Nc1ncc(-c2ccccc2)cn1  O     943.5

## C#CCC1=CC(O)C1

ion formed           atom  proton affinity (kJ/mol)
C#CCC1=CC([OH2+])C1  O     799.0

## N#CC1CC(F)OC1=O

ion formed           atom  proton affinity (kJ/mol)
[NH+]#CC1CC(F)OC1=O  N     758.2
N#CC1CC(F)OC1=[OH+]  O     749.0

## C=Cc1c[nH]c2cc(C(=O)OC)ccc12

ion formed                        atom  proton affinity (kJ/mol)
C=Cc1c[nH]c2cc(C(=[OH+])OC)ccc12  O     880.7